**Heats of reaction (computed, gas phase, 298.15 K, ±0.5 to 1.3 kcal/mol)**

reaction	ΔH (kcal/mol)
OCc1nsnc1F = O=Cc1nsnc1F + [H][H] (hydrogen)	19.7
OCc1nsnc1F + ClCl (chlorine) = OC(Cl)c1nsnc1F + Cl (hydrogen chloride)	-31.3
OCn1c(B(O)O)cnc1Cn1nnnc1CNc1cnccn1 + ClCl (chlorine) = OCn1c(B(O)O)cnc1Cn1nnnc1CNc1cnc(Cl)cn1 + Cl (hydrogen chloride)	-26.7
OCn1c(B(O)O)cnc1Cn1nnnc1CNc1cnccn1 = O=Cn1c(B(O)O)cnc1Cn1nnnc1CNc1cnccn1 + [H][H] (hydrogen)	16.3
OCn1c(B(O)O)cnc1Cn1nnnc1CNc1cnccn1 + ClCl (chlorine) = OCn1c(B(O)O)cnc1Cn1nnnc1C(Cl)Nc1cnccn1 + Cl (hydrogen chloride)	-22.9
OCn1c(B(O)O)cnc1Cn1nnnc1CNc1cnccn1 + O[N+](=O)[O-] (nitric acid) = O=[N+]([O-])c1nccnc1NCc1nnnn1Cc1ncc(B(O)O)n1CO + O (water)	-25.4
OCn1c(B(O)O)cnc1Cn1nnnc1CNc1cnccn1 + ClCl (chlorine) = OCn1c(B(O)O)cnc1Cn1nnnc1CNc1cncc(Cl)n1 + Cl (hydrogen chloride)	-27.9
OCn1c(B(O)O)cnc1Cn1nnnc1CNc1cnccn1 + C (methane) = Cc1ncc(B(O)O)n1CO + Cn1nnnc1CNc1cnccn1	6.5
OCn1c(B(O)O)cnc1Cn1nnnc1CNc1cnccn1 + O[N+](=O)[O-] (nitric acid) = O=[N+]([O-])c1cncc(NCc2nnnn2Cc2ncc(B(O)O)n2CO)n1 + O (water)	-22.5
OCn1c(B(O)O)cnc1Cn1nnnc1CNc1cnccn1 + C (methane) = CNc1cnccn1 + Cc1nnnn1Cc1ncc(B(O)O)n1CO	2.2
OCn1ccnc1 + ClCl (chlorine) = OC(Cl)n1ccnc1 + Cl (hydrogen chloride)	-29.3
OCn1ccnc1 = O=Cn1ccnc1 + [H][H] (hydrogen)	10.8
OCn1ccnc1 + O[N+](=O)[O-] (nitric acid) = O=[N+]([O-])c1cncn1CO + O (water)	-29.0
OCn1ccnc1 + ClCl (chlorine) = OCn1cnc(Cl)c1 + Cl (hydrogen chloride)	-27.7
OCn1ccnc1 + ClCl (chlorine) = OCn1cncc1Cl + Cl (hydrogen chloride)	-26.7
OCn1ccnc1 + O[N+](=O)[O-] (nitric acid) = O=[N+]([O-])c1nccn1CO + O (water)	-26.9